Calculated conformers (gas phase, atoms numbered as in the SMILES, hydrogens last, ±0.004 eV)

**C=C[C@H](CC(C)=O)OC(=O)CC1CC1**

conformer,shape,energy above the lowest (eV)
1,C1-C2-C3-C4 -115°; C2-C3-C4-C5 -176°; C3-C4-C5-C6 -85°; C2-C3-O8-C9 -148°; C3-O8-C9-O10 6°,0.000
2,C1-C2-C3-C4 117°; C2-C3-C4-C5 69°; C3-C4-C5-C6 -178°; C2-C3-O8-C9 -157°; C3-O8-C9-O10 -2°,0.001
3,C1-C2-C3-C4 118°; C2-C3-C4-C5 180°; C3-C4-C5-C6 -84°; C2-C3-O8-C9 -148°; C3-O8-C9-O10 5°,0.003
4,C1-C2-C3-C4 119°; C2-C3-C4-C5 71°; C3-C4-C5-C6 179°; C2-C3-O8-C9 -159°; C3-O8-C9-O10 -2°,0.006
5,C1-C2-C3-C4 -106°; C2-C3-C4-C5 75°; C3-C4-C5-C6 -166°; C2-C3-O8-C9 -161°; C3-O8-C9-O10 0°,0.023

**C=C[C@H](CC(C)=O)OC(=O)CC=O**

conformer,shape,energy above the lowest (eV)
1,C1-C2-C3-C4 -113°; C2-C3-C4-C5 -64°; C3-C4-C5-C6 -161°; C2-C3-O8-C9 -157°; C3-O8-C9-O10 8°,0.000
2,C1-C2-C3-C4 -128°; C2-C3-C4-C5 175°; C3-C4-C5-C6 166°; C2-C3-O8-C9 -91°; C3-O8-C9-O10 3°,0.001
3,C1-C2-C3-C4 -128°; C2-C3-C4-C5 174°; C3-C4-C5-C6 167°; C2-C3-O8-C9 -89°; C3-O8-C9-O10 2°,0.004
4,C1-C2-C3-C4 -116°; C2-C3-C4-C5 -177°; C3-C4-C5-C6 -85°; C2-C3-O8-C9 -147°; C3-O8-C9-O10 4°,0.005
5,C1-C2-C3-C4 -107°; C2-C3-C4-C5 76°; C3-C4-C5-C6 -166°; C2-C3-O8-C9 -161°; C3-O8-C9-O10 5°,0.013

**C=C[C@H](CC(C)=O)OC(=O)CCN**

conformer,shape,energy above the lowest (eV)
1,C1-C2-C3-C4 116°; C2-C3-C4-C5 68°; C3-C4-C5-C6 -173°; C2-C3-O8-C9 -158°; C3-O8-C9-O10 -1°,0.000
2,C1-C2-C3-C4 -128°; C2-C3-C4-C5 176°; C3-C4-C5-C6 167°; C2-C3-O8-C9 -91°; C3-O8-C9-O10 3°; hydrogen bond N13-H···O7 2.26 Å,0.000
3,C1-C2-C3-C4 -115°; C2-C3-C4-C5 178°; C3-C4-C5-C6 -81°; C2-C3-O8-C9 -150°; C3-O8-C9-O10 0°; hydrogen bond N13-H···O7 2.15 Å,0.006
4,C1-C2-C3-C4 115°; C2-C3-C4-C5 173°; C3-C4-C5-C6 163°; C2-C3-O8-C9 -92°; C3-O8-C9-O10 5°,0.036
5,C1-C2-C3-C4 125°; C2-C3-C4-C5 -51°; C3-C4-C5-C6 -67°; C2-C3-O8-C9 -157°; C3-O8-C9-O10 1°,0.046

**C=C[C@H](CC(C)=O)OC(=O)CN(C)C**

conformer,shape,energy above the lowest (eV)
1,C1-C2-C3-C4 116°; C2-C3-C4-C5 69°; C3-C4-C5-C6 -175°; C2-C3-O8-C9 -158°; C3-O8-C9-O10 -1°,0.000
2,C1-C2-C3-C4 -129°; C2-C3-C4-C5 174°; C3-C4-C5-C6 161°; C2-C3-O8-C9 -86°; C3-O8-C9-O10 0°,0.016
3,C1-C2-C3-C4 -120°; C2-C3-C4-C5 -62°; C3-C4-C5-C6 -103°; C2-C3-O8-C9 -154°; C3-O8-C9-O10 1°,0.019
4,C1-C2-C3-C4 -122°; C2-C3-C4-C5 62°; C3-C4-C5-C6 57°; C2-C3-O8-C9 -156°; C3-O8-C9-O10 0°,0.021
5,C1-C2-C3-C4 -4°; C2-C3-C4-C5 -177°; C3-C4-C5-C6 108°; C2-C3-O8-C9 -80°; C3-O8-C9-O10 4°,0.035

**C=C[C@H](CC(C)=O)OC(=O)CS**

conformer,shape,energy above the lowest (eV)
1,C1-C2-C3-C4 116°; C2-C3-C4-C5 70°; C3-C4-C5-C6 -178°; C2-C3-O8-C9 -157°; C3-O8-C9-O10 -4°,0.000
2,C1-C2-C3-C4 -122°; C2-C3-C4-C5 175°; C3-C4-C5-C6 159°; C2-C3-O8-C9 67°; C3-O8-C9-O10 -9°,0.004
3,C1-C2-C3-C4 -129°; C2-C3-C4-C5 174°; C3-C4-C5-C6 163°; C2-C3-O8-C9 -85°; C3-O8-C9-O10 0°,0.005
4,C1-C2-C3-C4 -9°; C2-C3-C4-C5 -177°; C3-C4-C5-C6 -86°; C2-C3-O8-C9 -145°; C3-O8-C9-O10 7°,0.017
5,C1-C2-C3-C4 -108°; C2-C3-C4-C5 74°; C3-C4-C5-C6 -165°; C2-C3-O8-C9 -161°; C3-O8-C9-O10 0°,0.021

**C=C[C@H](CC(C)=O)OC(=O)Cc1ccc(Cl)cc1**

conformer,shape,energy above the lowest (eV)
1,C1-C2-C3-C4 -114°; C2-C3-C4-C5 -66°; C3-C4-C5-C6 -153°; C2-C3-O8-C9 -160°; C3-O8-C9-O10 8°,0.000
2,C1-C2-C3-C4 124°; C2-C3-C4-C5 -48°; C3-C4-C5-C6 -69°; C2-C3-O8-C9 -158°; C3-O8-C9-O10 2°,0.039
3,C1-C2-C3-C4 -6°; C2-C3-C4-C5 72°; C3-C4-C5-C6 49°; C2-C3-O8-C9 -153°; C3-O8-C9-O10 -3°,0.085
4,C1-C2-C3-C4 -118°; C2-C3-C4-C5 67°; C3-C4-C5-C6 -121°; C2-C3-O8-C9 -80°; C3-O8-C9-O10 -6°,0.092
5,C1-C2-C3-C4 -106°; C2-C3-C4-C5 75°; C3-C4-C5-C6 -164°; C2-C3-O8-C9 -159°; C3-O8-C9-O10 -2°,0.093